A relaxed molecule, calculated positions (Å). Atoms in no particular order

atom x y z
H1 -2.413 0.238 2.735
H2 -1.879 1.806 0.793
C3 -1.113 1.286 1.374
H4 1.539 0.327 -3.065
H5 -0.243 1.942 1.438
H6 1.261 -1.218 -3.887
H7 -0.053 -0.053 -3.756
H8 2.399 -2.434 -1.584
C9 1.940 -1.649 -0.982
H10 -0.850 0.829 -1.341
C11 0.812 -0.468 -3.238
P12 0.283 -1.265 -1.670
H13 2.591 -0.773 -0.987
C14 -1.644 1.019 2.775
C15 -0.753 0.027 0.616
H16 0.759 0.912 -0.621
H17 1.839 -2.011 0.038
H18 -1.631 -0.616 0.514
O19 -0.629 0.677 3.699
H20 -0.136 -0.055 3.320
F21 0.160 -0.716 1.396
C22 -0.125 0.279 -0.735
H23 -2.112 1.919 3.169

SMILES: CP(C)C[C@@H](F)CCO